Tautomeric equilibria (calculated, isolated molecules, 298.15 K, ±0.4 kcal/mol):

tautomer A: tautomer B | ΔH (A to B) (kcal/mol) | ΔG (A to B) (kcal/mol)
- C=CC(C)(C)CC=O: C=CC(C)(C)C=CO | 7.2 | 8.0
- C=CCC(C)(C)C(C)=O: C=CCC(C)(C)C(=C)O | 11.0 | 11.4
- C=CCC(C)(C)C(N)=O: C=CCC(C)(C)C(=N)O | 11.0 | 11.5